**Bonds broken and formed, computed (gas phase, 298.15 K, bond dissociation enthalpies in kJ/mol, ±2 kJ/mol)**

CSc1n[nH]nc1C#N + [H][H] -> CSc1cn[nH]n1 + C#N; broken C-C in CSc1n[nH]nc1C#N 578.5, H-H in [H][H] 435.4; formed C-H in CSc1cn[nH]n1 504.1, C-H in C#N 528.3; ΔH 1013.9 - 1032.4 = -18.5 kJ/mol

CC(C)(C)c1ccon1 + CCl -> Cc1conc1C(C)(C)C + Cl; broken C-H in CC(C)(C)c1ccon1 505.5, C-Cl in CCl 349.7; formed C-C in Cc1conc1C(C)(C)C 464.1, H-Cl in Cl 431.1; ΔH 855.2 - 895.2 = -40.0 kJ/mol

Clc1cc(C2CC2)on1 + F -> Fc1cc(C2CC2)on1 + Cl; broken C-Cl in Clc1cc(C2CC2)on1 406.0, F-H in F 570.3; formed C-F in Fc1cc(C2CC2)on1 529.4, Cl-H in Cl 431.1; ΔH 976.3 - 960.5 = 15.8 kJ/mol